Vibrations, computed (isolated molecules, harmonic):

C[Si](C)(C)c1nc(C(=O)O)cc2c1CC[C@@H]2/C=C\c1cccnn1, C18H21N3O2Si

Vibrational wavenumbers, cm⁻¹: 16, 25, 31, 42, 61, 74, 89, 94, 113, 127, 145, 156, 162, 169, 174, 179, 189, 206, 218, 234, 243, 254, 295, 342, 345, 360, 373, 410, 445, 512, 524, 541, 568, 581, 594, 628, 636, 639, 670, 680, 703, 706, 732, 735, 752, 766, 768, 775, 777, 784, 810, 822, 844, 853, 865, 867, 893, 910, 921, 933, 957, 976, 1001, 1004, 1012, 1034, 1060, 1065, 1096, 1108, 1116, 1157, 1172, 1177, 1204, 1211, 1222, 1244, 1264, 1271, 1285, 1289, 1290, 1296, 1300, 1310, 1326, 1350, 1394, 1419, 1426, 1446, 1455, 1458, 1460, 1467, 1469, 1471, 1478, 1480, 1485, 1502, 1589, 1600, 1627, 1629, 1694, 1830, 3028, 3029, 3031, 3033, 3043, 3057, 3100, 3109, 3110, 3114, 3115, 3120, 3122, 3134, 3137, 3167, 3191, 3198, 3206, 3215, 3563
Zero-point energy: 941 kJ/mol
Entropy at 298.15 K (vibrations below 60 cm^-1 counted as 60): 687.3 J/(mol K)
Rotational constants (GHz): 0.356, 0.110, 0.090

C[Si](C)(C)c1nc(CF)cnc1F, C8H12F2N2Si

Vibrational wavenumbers, cm⁻¹: 30, 52, 83, 94, 126, 145, 163, 167, 169, 187, 191, 202, 242, 245, 332, 372, 415, 464, 527, 574, 580, 635, 684, 687, 708, 711, 764, 768, 782, 805, 867, 870, 873, 940, 947, 1050, 1092, 1121, 1186, 1263, 1290, 1290, 1293, 1297, 1306, 1370, 1405, 1455, 1455, 1458, 1461, 1468, 1472, 1478, 1508, 1584, 1620, 3030, 3031, 3034, 3066, 3112, 3112, 3118, 3118, 3122, 3123, 3126, 3221
Zero-point energy: 500 kJ/mol
Entropy at 298.15 K (vibrations below 60 cm^-1 counted as 60): 513.5 J/(mol K)
Rotational constants (GHz): 1.164, 0.431, 0.350

C[Si](C)(C)c1nc(F)n[nH]1, C5H10FN3Si

Vibrational wavenumbers, cm⁻¹: 30, 83, 89, 151, 168, 170, 186, 188, 193, 249, 275, 384, 398, 506, 570, 639, 683, 702, 708, 721, 740, 752, 770, 787, 869, 871, 874, 1032, 1045, 1193, 1232, 1292, 1293, 1300, 1362, 1437, 1456, 1460, 1462, 1468, 1473, 1479, 1531, 1574, 3026, 3033, 3033, 3108, 3112, 3117, 3118, 3123, 3124, 3670
Zero-point energy: 403 kJ/mol
Entropy at 298.15 K (vibrations below 60 cm^-1 counted as 60): 450.2 J/(mol K)
Rotational constants (GHz): 2.187, 0.658, 0.602

C[Si](C)(C)c1nc(N)nnc1OB(O)O, C6H13BN4O3Si

Vibrational wavenumbers, cm⁻¹: 30, 49, 59, 82, 93, 140, 148, 150, 163, 164, 175, 193, 198, 235, 243, 314, 342, 391, 411, 422, 434, 462, 479, 519, 524, 631, 641, 654, 678, 688, 698, 712, 712, 774, 778, 790, 804, 826, 865, 873, 874, 940, 946, 1037, 1089, 1136, 1157, 1176, 1288, 1290, 1297, 1347, 1406, 1423, 1454, 1458, 1461, 1464, 1469, 1472, 1479, 1489, 1569, 1579, 1643, 3031, 3031, 3034, 3111, 3112, 3117, 3125, 3128, 3128, 3592, 3604, 3731, 3888
Zero-point energy: 557 kJ/mol
Entropy at 298.15 K (vibrations below 60 cm^-1 counted as 60): 556.9 J/(mol K)
Rotational constants (GHz): 0.577, 0.493, 0.290

C[Si](C)(C)c1nc(NCc2cncnn2)n[nH]1, C9H15N7Si

Vibrational wavenumbers, cm⁻¹: 17, 22, 33, 60, 76, 87, 136, 150, 158, 168, 170, 180, 192, 202, 233, 270, 309, 348, 378, 384, 389, 476, 519, 538, 598, 641, 642, 682, 683, 693, 708, 718, 750, 770, 771, 788, 793, 848, 869, 870, 873, 934, 980, 1003, 1022, 1041, 1047, 1087, 1134, 1143, 1173, 1208, 1231, 1266, 1291, 1292, 1298, 1302, 1357, 1383, 1403, 1410, 1450, 1456, 1460, 1462, 1467, 1472, 1478, 1479, 1493, 1556, 1562, 1594, 1612, 3025, 3032, 3032, 3079, 3107, 3110, 3115, 3116, 3122, 3123, 3136, 3192, 3208, 3602, 3677
Zero-point energy: 660 kJ/mol
Entropy at 298.15 K (vibrations below 60 cm^-1 counted as 60): 577.1 J/(mol K)
Rotational constants (GHz): 0.890, 0.198, 0.189